Conformers, computed (isolated molecules, atoms numbered as in the SMILES, hydrogens last, ±0.1 kcal/mol)

COC(=O)[C@H](CBr)C(=O)NCCO

conformer: shape | ΔE (kcal/mol)
1: C1-O2-C3-O4 -3°; O2-C3-C5-C6 -55°; C3-C5-C6-Br7 -61°; C3-C5-C8-O9 -180°; C5-C8-N10-C11 -177°; hydrogen bond N10-H···O4 1.89 Å; hydrogen bond O13-H···O9 1.88 Å | 0.00
2: C1-O2-C3-O4 -2°; O2-C3-C5-C6 -59°; C3-C5-C6-Br7 -47°; C3-C5-C8-O9 -101°; C5-C8-N10-C11 -163°; hydrogen bond O13-H···O4 2.09 Å | 1.77
3: C1-O2-C3-O4 2°; O2-C3-C5-C6 28°; C3-C5-C6-Br7 65°; C3-C5-C8-O9 137°; C5-C8-N10-C11 -174°; hydrogen bond N10-H···O4 2.28 Å | 2.20
4: C1-O2-C3-O4 2°; O2-C3-C5-C6 30°; C3-C5-C6-Br7 64°; C3-C5-C8-O9 135°; C5-C8-N10-C11 -180°; hydrogen bond N10-H···O4 2.28 Å | 2.29
5: C1-O2-C3-O4 -1°; O2-C3-C5-C6 16°; C3-C5-C6-Br7 164°; C3-C5-C8-O9 109°; C5-C8-N10-C11 178°; hydrogen bond O13-H···O9 1.90 Å | 2.66

CC(=O)[C@H](O)/C=C/C(F)(F)F

1: C1-C2-C4-O5 178°; C2-C4-O5-H16 3°; C2-C4-C6-C7 117°; C6-C7-C8-F9 0°; hydrogen bond O5-H···O3 1.97 Å | 0.00
2: C1-C2-C4-O5 179°; C2-C4-O5-H16 2°; C2-C4-C6-C7 -110°; C6-C7-C8-F9 124°; hydrogen bond O5-H···O3 1.97 Å | 1.05
3: C1-C2-C4-O5 -161°; C2-C4-O5-H16 -21°; C2-C4-C6-C7 11°; C6-C7-C8-F9 -121°; hydrogen bond O5-H···O3 2.06 Å | 3.18
4: C1-C2-C4-O5 26°; C2-C4-O5-H16 80°; C2-C4-C6-C7 122°; C6-C7-C8-F9 -1° | 3.63

CC(=O)Oc1cccc2ccc(C(=O)O)cc12

1: C1-C2-O4-C5 -177°; C2-O4-C5-C6 -96°; C11-C12-C13-O14 -1°; C12-C13-O15-H26 180° | 0.00
2: C1-C2-O4-C5 177°; C2-O4-C5-C6 62°; C11-C12-C13-O14 -180°; C12-C13-O15-H26 180° | 0.27
3: C1-C2-O4-C5 -178°; C2-O4-C5-C6 -55°; C11-C12-C13-O14 -180°; C12-C13-O15-H26 -180° | 0.30
4: C1-C2-O4-C5 3°; C2-O4-C5-C6 -96°; C11-C12-C13-O14 -1°; C12-C13-O15-H26 180° | 3.49
5: C1-C2-O4-C5 0°; C2-O4-C5-C6 -94°; C11-C12-C13-O14 178°; C12-C13-O15-H26 180° | 4.09

N=CCCN

1: N1-C2-C3-C4 1°; C2-C3-C4-N5 66°; C3-C4-N5-H12 -60° | 0.00
2: N1-C2-C3-C4 -1°; C2-C3-C4-N5 178°; C3-C4-N5-H12 69° | 0.89
3: N1-C2-C3-C4 -107°; C2-C3-C4-N5 65°; C3-C4-N5-H12 -63° | 1.07
4: N1-C2-C3-C4 -136°; C2-C3-C4-N5 56°; C3-C4-N5-H12 60° | 1.09
5: N1-C2-C3-C4 -111°; C2-C3-C4-N5 64°; C3-C4-N5-H12 62° | 1.40

C=CC[C@H](N=O)c1ccc(C)cc1

1: C1-C2-C3-C4 117°; C2-C3-C4-N5 180°; C3-C4-N5-O6 115°; C3-C4-C7-C8 -120° | 0.00
2: C1-C2-C3-C4 -116°; C2-C3-C4-N5 -176°; C3-C4-N5-O6 115°; C3-C4-C7-C8 -122° | 0.34
3: C1-C2-C3-C4 116°; C2-C3-C4-N5 -69°; C3-C4-N5-O6 116°; C3-C4-C7-C8 -123° | 0.46
4: C1-C2-C3-C4 -121°; C2-C3-C4-N5 -68°; C3-C4-N5-O6 120°; C3-C4-C7-C8 -123° | 0.48
5: C1-C2-C3-C4 115°; C2-C3-C4-N5 -69°; C3-C4-N5-O6 -23°; C3-C4-C7-C8 61° | 1.17

CC(C)(C)[C@H](OC(F)(F)F)C(C)(C)c1nncs1

1: C1-C2-C5-O6 -75°; C2-C5-O6-C7 116°; C5-O6-C7-F8 27°; C2-C5-C11-C12 173°; C5-C11-C14-N15 -42° | 0.00
2: C1-C2-C5-O6 45°; C2-C5-O6-C7 116°; C5-O6-C7-F8 64°; C2-C5-C11-C12 172°; C5-C11-C14-N15 -42° | 0.13
3: C1-C2-C5-O6 -72°; C2-C5-O6-C7 112°; C5-O6-C7-F8 118°; C2-C5-C11-C12 173°; C5-C11-C14-N15 -44° | 0.16
4: C1-C2-C5-O6 49°; C2-C5-O6-C7 119°; C5-O6-C7-F8 -100°; C2-C5-C11-C12 -73°; C5-C11-C14-N15 -105° | 0.42
5: C1-C2-C5-O6 167°; C2-C5-O6-C7 116°; C5-O6-C7-F8 34°; C2-C5-C11-C12 172°; C5-C11-C14-N15 127° | 0.72